Computed interaction energies of acetaldehyde (CC=O) and sulfur dioxide (O=S=O), O···S (isolated molecules, molecules kept rigid in the shapes that they have in contact, zero with the same shapes far apart, ±0.4 kJ/mol)

distance (Å),interaction energy (kJ/mol)
2.27,-10.5
2.47,-23.0
2.67,-25.9
2.87,-24.5
3.07,-21.3
3.37,-16.3
3.67,-12.0
4.17,-7.3
4.67,-4.6
5.67,-2.1
6.67,-1.1
8.67,-0.4